## Electron affinities of radicals, computed (isolated molecules, 298.15 K, from a machine-learned potential, ±0.6 kcal/mol)

{"radical": "[O]N=Cc1ccon1", "anion": "[O-]N=Cc1ccon1", "electron_affinity_kcal_per_mol": 49.6}
{"radical": "COc1cc([O])cc(SCc2cc(F)ccc2NO)c1", "anion": "COc1cc([O-])cc(SCc2cc(F)ccc2NO)c1", "electron_affinity_kcal_per_mol": 61.2}
{"radical": "COc1cc(O)cc(SCc2cc(F)ccc2[N]O)c1", "anion": "COc1cc(O)cc(SCc2cc(F)ccc2[N-]O)c1", "electron_affinity_kcal_per_mol": 41.9}
{"radical": "COc1cc(O)cc(SCc2cc(F)ccc2N[O])c1", "anion": "COc1cc(O)cc(SCc2cc(F)ccc2N[O-])c1", "electron_affinity_kcal_per_mol": 35.7}
{"radical": "[CH2]C(=O)CS(=O)(=O)NCC(C)(C)C", "anion": "[CH2-]C(=O)CS(=O)(=O)NCC(C)(C)C", "electron_affinity_kcal_per_mol": 65.2}
{"radical": "CC(=O)[CH]S(=O)(=O)NCC(C)(C)C", "anion": "CC(=O)[CH-]S(=O)(=O)NCC(C)(C)C", "electron_affinity_kcal_per_mol": 70.3}
{"radical": "CC(=O)CS(=O)(=O)[N]CC(C)(C)C", "anion": "CC(=O)CS(=O)(=O)[N-]CC(C)(C)C", "electron_affinity_kcal_per_mol": 77.4}